Computed electron affinities of radicals (isolated molecules, 298.15 K, ±0.5 kcal/mol)

radical	anion	electron affinity (kcal/mol)
[O]P(=O)(O)OC=Cc1ccco1	O=P([O-])(O)OC=Cc1ccco1	92.2